## Conformers, computed (isolated molecules, atoms numbered as in the SMILES, hydrogens last, from a machine-learned potential, ±0.1 kcal/mol)

### N[C@@H]1C[C@H]2S[C@@H](Cl)C[C@H]12

conformer: shape | relative energy (kcal/mol)
1: H10-N1-C2-C3 -71° | 0.00
2: H10-N1-C2-C3 53° | 1.15
3: H10-N1-C2-C3 42° | 1.38

### CC(=O)C[C@@H](COC(F)(F)F)C(=O)O

1: C1-C2-C4-C5 149°; C2-C4-C5-C6 167°; C4-C5-C6-O7 61°; C5-C6-O7-C8 179°; C6-O7-C8-F9 180° | 0.00
2: C1-C2-C4-C5 179°; C2-C4-C5-C6 -67°; C4-C5-C6-O7 -57°; C5-C6-O7-C8 -179°; C6-O7-C8-F9 -179° | 0.50
3: C1-C2-C4-C5 171°; C2-C4-C5-C6 176°; C4-C5-C6-O7 -63°; C5-C6-O7-C8 178°; C6-O7-C8-F9 60° | 0.63
4: C1-C2-C4-C5 175°; C2-C4-C5-C6 -69°; C4-C5-C6-O7 -54°; C5-C6-O7-C8 -100°; C6-O7-C8-F9 176° | 0.97

### CC(C)N(C(=O)Nc1ncc[nH]1)C1(C#N)CCCC1

1: C1-C2-N4-C5 96°; C2-N4-C5-O6 123°; N4-C5-N7-C8 171°; C5-N7-C8-N9 -175°; C2-N4-C13-C14 -63°; hydrogen bond N12-H···O6 2.07 Å | 0.00
2: C1-C2-N4-C5 -29°; C2-N4-C5-O6 117°; N4-C5-N7-C8 170°; C5-N7-C8-N9 -174°; C2-N4-C13-C14 -60°; hydrogen bond N12-H···O6 2.07 Å | 0.56
3: C1-C2-N4-C5 119°; C2-N4-C5-O6 -150°; N4-C5-N7-C8 -176°; C5-N7-C8-N9 180°; C2-N4-C13-C14 -33°; hydrogen bond N12-H···O6 2.04 Å | 0.85
4: C1-C2-N4-C5 98°; C2-N4-C5-O6 133°; N4-C5-N7-C8 169°; C5-N7-C8-N9 -172°; C2-N4-C13-C14 41°; hydrogen bond N12-H···O6 2.07 Å | 1.07

### O[C@H](CC(F)F)[C@@H](O)c1ccco1

1: H14-O1-C2-C3 -159°; O1-C2-C3-C4 61°; C2-C3-C4-F5 61°; O1-C2-C7-O8 56°; C2-C7-O8-H20 -45°; hydrogen bond O8-H···O1 2.27 Å | 0.00
2: H14-O1-C2-C3 169°; O1-C2-C3-C4 61°; C2-C3-C4-F5 -179°; O1-C2-C7-O8 -58°; C2-C7-O8-H20 165°; hydrogen bond O1-H···O8 2.24 Å | 0.10
3: H14-O1-C2-C3 81°; O1-C2-C3-C4 61°; C2-C3-C4-F5 67°; O1-C2-C7-O8 57°; C2-C7-O8-H20 80°; hydrogen bond O1-H···O8 2.27 Å | 0.49
4: H14-O1-C2-C3 67°; O1-C2-C3-C4 166°; C2-C3-C4-F5 66°; O1-C2-C7-O8 -53°; C2-C7-O8-H20 39°; hydrogen bond O8-H···O1 2.19 Å | 0.67
5: H14-O1-C2-C3 -61°; O1-C2-C3-C4 76°; C2-C3-C4-F5 -56°; O1-C2-C7-O8 -53°; C2-C7-O8-H20 40°; hydrogen bond O8-H···O1 2.09 Å | 1.03

### CC(=O)N[N@@]1C[C@@H]1c1cccs1

1: C1-C2-N4-N5 -164°; C2-N4-N5-C6 -137°; C6-C7-C8-C9 32° | 0.00
2: C1-C2-N4-N5 -179°; C2-N4-N5-C6 -36°; C6-C7-C8-C9 -57° | 0.14
3: C1-C2-N4-N5 -166°; C2-N4-N5-C6 -137°; C6-C7-C8-C9 -153° | 0.14
4: C1-C2-N4-N5 165°; C2-N4-N5-C6 73°; C6-C7-C8-C9 -59° | 0.42
5: C1-C2-N4-N5 164°; C2-N4-N5-C6 71°; C6-C7-C8-C9 13° | 0.83

### N#Cc1ccc(/C=C/C(=O)CCl)cc1

1: C5-C6-C7-C8 176°; C7-C8-C9-O10 2°; C8-C9-C11-Cl12 49° | 0.00
2: C5-C6-C7-C8 -10°; C7-C8-C9-O10 -176°; C8-C9-C11-Cl12 69° | 0.70